**Isomers (calculated, gas phase, 298.15 K)**

C14H15F3O (±1.2 kJ/mol)

| isomer | ΔH relative to the lowest isomer listed (kJ/mol) |
| --- | --- |
| OCC/C=C/[C@H]1C[C@@H]1c1ccc(C(F)(F)F)cc1 | 2.5 |
| OCC/C=C\[C@H]1C[C@H]1c1ccc(C(F)(F)F)cc1 | 5.6 |
| OCC/C=C/[C@H]1C[C@H]1c1ccc(C(F)(F)F)cc1 | 0.0 |
| OCC/C=C\[C@H]1C[C@@H]1c1ccc(C(F)(F)F)cc1 | 8.6 |

C11H11NO3 (±1 kJ/mol)

| isomer | ΔH relative to the lowest isomer listed (kJ/mol) |
| --- | --- |
| CC(=O)[C@H]1NC(=O)[C@@H]1Oc1ccccc1 | 0.0 |
| CC(=O)[C@H]1NC(=O)[C@H]1Oc1ccccc1 | 0.6 |

C16H19N3O (±1.3 kJ/mol)

| isomer | ΔH relative to the lowest isomer listed (kJ/mol) |
| --- | --- |
| C=C[C@H]1CCC[C@H](C(=O)Nc2cccc3c[nH]nc23)C1 | 3.9 |
| C=C[C@H]1CCC[C@@H](C(=O)Nc2cccc3c[nH]nc23)C1 | 0.0 |

C4H6BrNO3S (±0.8 kJ/mol)

| isomer | ΔH relative to the lowest isomer listed (kJ/mol) |
| --- | --- |
| C[S@](=O)/C=N\OC(=O)CBr | 0.0 |
| C[S@](=O)/C=N/OC(=O)CBr | 4.5 |

C12H20O3 (±3 kJ/mol)

| isomer | ΔH relative to the lowest isomer listed (kJ/mol) |
| --- | --- |
| CC(=O)O[C@H]1CCC(=O)[C@H](C(C)(C)C)C1 | 0.0 |
| COC(Cc1ccco1)(OC)C(C)(C)C | 211.4 |
| CC(=O)CCC(=O)O[C@H](C)CC1CCC1 | 92.1 |

C13H21Cl2NO2 (±1.2 kJ/mol)

| isomer | ΔH relative to the lowest isomer listed (kJ/mol) |
| --- | --- |
| CC[C@H]1OC[C@H]2C[C@H](Cl)[C@@H]3[C@@H](Cl)OCC[C@@]23N1C | 78.1 |
| CC[C@H]1OC[C@H]2C[C@H](Cl)[C@H]3[C@@H](Cl)OCC[C@@]23N1C | 2.5 |
| CC[C@H]1OC[C@H]2C[C@@H](Cl)[C@H]3[C@H](Cl)OCC[C@@]23N1C | 6.5 |
| CC[C@H]1OC[C@H]2C[C@H](Cl)[C@H]3[C@@H](Cl)OCC[C@]23N1C | 0.0 |